Conformers, computed (gas phase, atoms numbered as in the SMILES, hydrogens last, ±0.4 kJ/mol)

O=Cc1c(CCO)nnc2c1CCOC2

| conformer | shape | ΔE (kJ/mol) |
| --- | --- | --- |
| 1 | O1-C2-C3-C4 166°; C3-C4-C5-C6 -173°; C4-C5-C6-O7 -66°; C5-C6-O7-H21 69°; hydrogen bond O7-H···N8 2.12 Å | 0.00 |
| 2 | O1-C2-C3-C4 165°; C3-C4-C5-C6 92°; C4-C5-C6-O7 -66°; C5-C6-O7-H21 172° | 4.48 |
| 3 | O1-C2-C3-C4 14°; C3-C4-C5-C6 171°; C4-C5-C6-O7 67°; C5-C6-O7-H21 -68°; hydrogen bond O7-H···N8 2.11 Å | 4.92 |
| 4 | O1-C2-C3-C4 27°; C3-C4-C5-C6 -94°; C4-C5-C6-O7 56°; C5-C6-O7-H21 45°; hydrogen bond O7-H···O1 2.03 Å | 6.16 |

O=Cc1c(CO)c[nH]c1NCc1scnc1C(=O)O

| conformer | shape | ΔE (kJ/mol) |
| --- | --- | --- |
| 1 | O1-C2-C3-C4 178°; C3-C4-C5-O6 -61°; C4-C5-O6-H23 -51°; N8-C9-N10-C11 -29°; C9-N10-C11-C12 -62°; hydrogen bond N8-H···O18 1.96 Å; hydrogen bond N10-H···O1 2.00 Å; hydrogen bond O19-H···N15 2.02 Å | 0.00 |
| 2 | O1-C2-C3-C4 177°; C3-C4-C5-O6 60°; C4-C5-O6-H23 48°; N8-C9-N10-C11 -26°; C9-N10-C11-C12 -61°; hydrogen bond N8-H···O18 1.94 Å; hydrogen bond N10-H···O1 2.02 Å | 12.48 |
| 3 | O1-C2-C3-C4 -3°; C3-C4-C5-O6 58°; C4-C5-O6-H23 -68°; N8-C9-N10-C11 -71°; C9-N10-C11-C12 -55°; hydrogen bond O6-H···O1 1.97 Å; hydrogen bond N10-H···O18 2.24 Å; hydrogen bond O19-H···N15 2.07 Å | 17.20 |
| 4 | O1-C2-C3-C4 6°; C3-C4-C5-O6 -57°; C4-C5-O6-H23 67°; N8-C9-N10-C11 58°; C9-N10-C11-C12 -143°; hydrogen bond O6-H···O1 1.96 Å; hydrogen bond N8-H···O18 1.94 Å; hydrogen bond O19-H···N15 2.04 Å | 18.64 |

O=Cc1c(CSc2cccnc2)nnc2cnc(/C=N/O)c(O)c12

| conformer | shape | ΔE (kJ/mol) |
| --- | --- | --- |
| 1 | O1-C2-C3-C4 -49°; C3-C4-C5-S6 -94°; C4-C5-S6-C7 67°; C5-S6-C7-C8 84°; N17-C18-C19-N20 180°; hydrogen bond O23-H···N20 1.77 Å | 0.00 |
| 2 | O1-C2-C3-C4 -51°; C3-C4-C5-S6 -95°; C4-C5-S6-C7 60°; C5-S6-C7-C8 -95°; N17-C18-C19-N20 180°; hydrogen bond O23-H···N20 1.77 Å | 2.30 |
| 3 | O1-C2-C3-C4 -55°; C3-C4-C5-S6 -66°; C4-C5-S6-C7 -53°; C5-S6-C7-C8 131°; N17-C18-C19-N20 179°; hydrogen bond O23-H···N20 1.78 Å | 6.51 |
| 4 | O1-C2-C3-C4 37°; C3-C4-C5-S6 -101°; C4-C5-S6-C7 43°; C5-S6-C7-C8 -91°; N17-C18-C19-N20 -179°; hydrogen bond O23-H···N20 1.77 Å | 9.22 |

O=Cc1c(CSc2cccnc2)nnc2cnc(/C=N\O)c(O)c12

| conformer | shape | ΔE (kJ/mol) |
| --- | --- | --- |
| 1 | O1-C2-C3-C4 57°; C3-C4-C5-S6 66°; C4-C5-S6-C7 51°; C5-S6-C7-C8 57°; N17-C18-C19-N20 -147°; hydrogen bond O23-H···O21 1.67 Å | 0.00 |
| 2 | O1-C2-C3-C4 -58°; C3-C4-C5-S6 -65°; C4-C5-S6-C7 -51°; C5-S6-C7-C8 -50°; N17-C18-C19-N20 147°; hydrogen bond O23-H···O21 1.67 Å | 0.06 |
| 3 | O1-C2-C3-C4 -59°; C3-C4-C5-S6 -62°; C4-C5-S6-C7 -54°; C5-S6-C7-C8 -35°; N17-C18-C19-N20 -149°; hydrogen bond O23-H···O21 1.67 Å | 1.58 |
| 4 | O1-C2-C3-C4 57°; C3-C4-C5-S6 67°; C4-C5-S6-C7 54°; C5-S6-C7-C8 -104°; N17-C18-C19-N20 -147°; hydrogen bond O23-H···O21 1.67 Å | 2.48 |
| 5 | O1-C2-C3-C4 -170°; C3-C4-C5-S6 68°; C4-C5-S6-C7 49°; C5-S6-C7-C8 -101°; N17-C18-C19-N20 0°; hydrogen bond O21-H···N17 1.76 Å; hydrogen bond O23-H···O1 1.59 Å | 8.37 |

O=Cc1c(F)ccc(C(=O)c2ncsn2)c1F

| conformer | shape | ΔE (kJ/mol) |
| --- | --- | --- |
| 1 | O1-C2-C3-C4 180°; C7-C8-C9-O10 -34°; C8-C9-C11-N12 153° | 0.00 |
| 2 | O1-C2-C3-C4 -179°; C7-C8-C9-O10 31°; C8-C9-C11-N12 34° | 0.35 |
| 3 | O1-C2-C3-C4 4°; C7-C8-C9-O10 31°; C8-C9-C11-N12 34° | 0.79 |

O=Cc1c(F)cccc1CC(O)O

| conformer | shape | ΔE (kJ/mol) |
| --- | --- | --- |
| 1 | O1-C2-C3-C4 -159°; C8-C9-C10-C11 87°; C9-C10-C11-O12 -178°; C10-C11-O12-H21 -171°; C10-C11-O13-H22 38°; hydrogen bond O13-H···O1 1.93 Å | 0.00 |
| 2 | O1-C2-C3-C4 157°; C8-C9-C10-C11 -87°; C9-C10-C11-O12 63°; C10-C11-O12-H21 -161°; C10-C11-O13-H22 -32°; hydrogen bond O13-H···O1 1.87 Å | 6.52 |
| 3 | O1-C2-C3-C4 -171°; C8-C9-C10-C11 99°; C9-C10-C11-O12 179°; C10-C11-O12-H21 -175°; C10-C11-O13-H22 -63° | 10.67 |
| 4 | O1-C2-C3-C4 169°; C8-C9-C10-C11 -102°; C9-C10-C11-O12 -152°; C10-C11-O12-H21 73°; C10-C11-O13-H22 178° | 12.39 |